**Computed tautomeric equilibria (isolated molecules, 298.15 K, from a machine-learned potential, ±1.5 kJ/mol)**

| tautomer A | tautomer B | ΔH (A to B) (kJ/mol) | ΔG (A to B) (kJ/mol) |
| --- | --- | --- | --- |
| CC=C(O)CCOC | CCC(=O)CCOC | -36.6 | -38.3 |
| CC=C(O)CCOC | CCC(O)=CCOC | -0.2 | 1.1 |
| CC(=S)OCN | C=C(S)OCN | 67.3 | 66.0 |
| CC1=CC1C=O | CC1=CC1=CO | 81.8 | 80.5 |
| O=C(O)CN=CCCO | OCCC=NC=C(O)O | 67.8 | 68.6 |
| Cc1nc(C2CC2)cs1 | C=C1NC(C2CC2)=CS1 | 91.1 | 92.5 |
| CC(=O)C=C[N+](=O)[O-] | CC(=O)C=C=[N+]([O-])O | 153.8 | 152.0 |
| CC(=O)C=C[N+](=O)[O-] | C=C(O)C=C=[N+]([O-])O | 194.8 | 194.0 |
| CC(=O)C=C[N+](=O)[O-] | C=C(O)C=C[N+](=O)[O-] | 27.7 | 31.0 |
| N#CCC(=O)NCBr | N#CC=C(O)NCBr | 57.0 | 58.7 |
| N#CCC(=O)NCBr | N#CCC(O)=NCBr | 61.9 | 62.9 |